Relaxed molecules: computed positions (Å); atoms in the order of the SMILES, hydrogens last

C=C([SiH3])/C=C\F:

Bonds of each atom but hydrogen, with their lengths:
C1: C2 1.346, H7 1.080, H8 1.085
C2: C1 1.346, Si3 1.874, C4 1.462
Si3: C2 1.874, H9 1.477, H10 1.474, H11 1.473
C4: C2 1.462, C5 1.330, H12 1.084
C5: C4 1.330, F6 1.345, H13 1.078
F6: C5 1.345

C1: at (-0.284, -0.219, -1.861)
C2: at (-0.090, -0.063, -0.538)
Si3: at (1.652, -0.262, 0.124)
C4: at (-1.245, 0.250, 0.302)
C5: at (-1.241, 0.444, 1.618)
F6: at (-0.110, 0.367, 2.342)
H7: at (0.531, -0.451, -2.531)
H8: at (-1.270, -0.116, -2.303)
H9: at (2.496, -0.582, -1.045)
H10: at (2.141, 0.981, 0.747)
H11: at (1.738, -1.363, 1.099)
H12: at (-2.213, 0.338, -0.178)
H13: at (-2.103, 0.674, 2.223)

O=[N+]([O-])c1ccc(-c2ccncc2)o1:

Bonds of each atom but hydrogen, with their lengths:
O1: N2 1.225
N2: O1 1.225, O3 1.220, C4 1.430
O3: N2 1.220
C4: N2 1.430, C5 1.356, O14 1.342
C5: C4 1.356, C6 1.421, H15 1.075
C6: C5 1.421, C7 1.368, H16 1.075
C7: C6 1.368, C8 1.454, O14 1.362
C8: C7 1.454, C9 1.395, C13 1.393
C9: C8 1.395, C10 1.385, H17 1.081
C10: C9 1.385, N11 1.336, H18 1.083
N11: C10 1.336, C12 1.335
C12: N11 1.335, C13 1.390, H19 1.082
C13: C8 1.393, C12 1.390, H20 1.080
O14: C4 1.342, C7 1.362

O1: at (-0.715, -3.196, 3.481)
N2: at (-0.480, -2.038, 3.157)
O3: at (-0.308, -1.098, 3.916)
C4: at (-0.405, -1.788, 1.751)
C5: at (-0.566, -2.630, 0.700)
C6: at (-0.375, -1.814, -0.448)
C7: at (-0.115, -0.550, 0.007)
C8: at (0.162, 0.712, -0.660)
C9: at (0.185, 0.793, -2.052)
C10: at (0.451, 2.017, -2.644)
N11: at (0.692, 3.140, -1.962)
C12: at (0.669, 3.050, -0.630)
C13: at (0.410, 1.875, 0.065)
O14: at (-0.132, -0.531, 1.369)
H15: at (-0.789, -3.680, 0.758)
H16: at (-0.424, -2.123, -1.476)
H17: at (-0.003, -0.076, -2.667)
H18: at (0.473, 2.102, -3.723)
H19: at (0.866, 3.966, -0.088)
H20: at (0.405, 1.868, 1.145)